Calculated isomers (isolated molecules, 298.15 K)

**C4H4FN3O (±0.008 eV)**

isomer: ΔH relative to the lowest isomer listed (eV)
- [N-]=[N+]=NC(=O)/C=C/CF: 0.000
- [N-]=[N+]=NC(=O)/C=C\CF: 0.033

**C12H8F3NO (±0.012 eV)**

- N#Cc1ccc(/C=C/[C@H](C=O)C(F)(F)F)cc1: 0.000
- N#Cc1ccc(/C=C\[C@H](C=O)C(F)(F)F)cc1: 0.041

**C9H16N2O3 (±0.01 eV)**

- CC(=O)N[C@H]1CC[C@@]1(O)C(=O)N(C)C: 0.000
- CC(=O)N[C@H]1CC[C@]1(O)C(=O)N(C)C: 0.067

**C10H11NO3 (±0.03 eV)**

- COC(=O)CC(=O)c1ccc(N)cc1: 0.000
- NCC(=O)CC(=O)Oc1ccccc1: 0.418
- CN(C)C(=O)C(=O)Oc1ccccc1: 0.445
- O=C(CCO)CC(=O)c1ccncc1: 0.812
- COCC(=O)CC(=O)c1ccncc1: 1.353